## Conformers, calculated (gas phase, atoms numbered as in the SMILES, hydrogens last, machine-learned potential, ±0.1 kcal/mol)

### CC(=O)O/C=C\CS(C)(=O)=O

conformer: shape | energy above the lowest (kcal/mol)
- 1: C1-C2-O4-C5 179°; C2-O4-C5-C6 -179°; C5-C6-C7-S8 -108°; C6-C7-S8-C9 63° | 0.00
- 2: C1-C2-O4-C5 -178°; C2-O4-C5-C6 -176°; C5-C6-C7-S8 -104°; C6-C7-S8-C9 64° | 0.02
- 3: C1-C2-O4-C5 176°; C2-O4-C5-C6 -172°; C5-C6-C7-S8 88°; C6-C7-S8-C9 59° | 1.03
- 4: C1-C2-O4-C5 -173°; C2-O4-C5-C6 145°; C5-C6-C7-S8 -80°; C6-C7-S8-C9 -57° | 1.11

### CSc1ncsn1

conformer: shape; energy above the lowest (kcal/mol)
- 1: C1-S2-C3-N4 179°; 0.00
- 2: C1-S2-C3-N4 0°; 1.29

### C[C@H](CN(C)C)CC(F)(F)F

conformer: shape | energy above the lowest (kcal/mol)
- 1: C1-C2-C3-N4 -178°; C2-C3-N4-C5 172°; C1-C2-C7-C8 -81°; C2-C7-C8-F9 -178° | 0.00
- 2: C1-C2-C3-N4 56°; C2-C3-N4-C5 68°; C1-C2-C7-C8 -66°; C2-C7-C8-F9 -170° | 1.13
- 3: C1-C2-C3-N4 51°; C2-C3-N4-C5 -171°; C1-C2-C7-C8 -173°; C2-C7-C8-F9 -74° | 1.39
- 4: C1-C2-C3-N4 -179°; C2-C3-N4-C5 165°; C1-C2-C7-C8 52°; C2-C7-C8-F9 -68° | 1.57
- 5: C1-C2-C3-N4 -62°; C2-C3-N4-C5 104°; C1-C2-C7-C8 -163°; C2-C7-C8-F9 53° | 2.32